## Proton affinities, calculated (isolated molecules, 298.15 K, machine-learned potential, ±1.7 kJ/mol)

### C=CCSC=CC1CC1

ion formed: atom | proton affinity (kJ/mol)
- C=CC[SH+]C=CC1CC1: S | 861.3

### CCC(N)=S

- CCC(N)=[SH+]: S | 890.5

### C=C(C)SC

- C=C(C)[SH+]C: S | 837.5